# Bonds broken and formed, computed (isolated molecules, 298.15 K, bond dissociation enthalpies in kJ/mol, from a machine-learned potential, ±2 kJ/mol)

COC(=O)C1CCC(=O)C(N)C1 + hydrogen fluoride, F → COC(=O)C1CCC(=O)C(F)C1 + ammonia, N
Broken: C-N in COC(=O)C1CCC(=O)C(N)C1 330.9, F-H in hydrogen fluoride, F 570.3
Formed: C-F in COC(=O)C1CCC(=O)C(F)C1 431.6, N-H in ammonia, N 448.6
ΔH = 901.2 - 880.2 = 21.0 kJ/mol

COC1CC(C(=O)O)CCC1=O + hydrogen, [H][H] → methane, C + O=C1CCC(C(=O)O)CC1O
Broken: C-O in COC1CC(C(=O)O)CCC1=O 345.5, H-H in hydrogen, [H][H] 435.4
Formed: C-H in methane, C 438.0, O-H in O=C1CCC(C(=O)O)CC1O 451.2
ΔH = 780.9 - 889.2 = -108.3 kJ/mol